Enthalpies of homolysis, computed (isolated molecules, 298.15 K, ±0.5 kcal/mol)

**NC=CCBr**

bond: radicals formed; enthalpy of homolysis (kcal/mol)
- C-H: NC=[C]CBr + [H] (hydrogen atom); 111.8
- C-H: N[C]=CCBr + [H] (hydrogen atom); 107.8
- C-N: [NH2] (amino radical) + [CH]=CCBr; 104.7
- C-C: [CH]=CN + [CH2]Br; 104.0
- N-H: [NH]C=CCBr + [H] (hydrogen atom); 88.5
- C-H: NC=C[CH]Br + [H] (hydrogen atom); 86.0
- C-Br: [CH2]C=CN + [Br] (bromine atom); 55.5

**C#CC(C)CCCO**

- C-H: [C]#CC(C)CCCO + [H] (hydrogen atom); 133.0
- C-C: [C]#C + C[CH]CCCO; 124.0
- O-H: C#CC(C)CCC[O] + [H] (hydrogen atom); 105.0
- C-H: C#CC([CH2])CCCO + [H] (hydrogen atom); 102.7
- C-H: C#CC(C)[CH]CCO + [H] (hydrogen atom); 99.4
- C-H: C#CC(C)C[CH]CO + [H] (hydrogen atom); 99.4
- C-H: C#CC(C)CC[CH]O + [H] (hydrogen atom); 94.7
- C-O: C#CC(C)CC[CH2] + [OH] (hydroxyl radical); 94.3
- C-C: C#CC([CH2])C + [CH2]CO; 91.0
- C-C: C#CC(C)C[CH2] + [CH2]O; 86.6
- C-H: C#C[C](C)CCCO + [H] (hydrogen atom); 85.9
- C-C: C#C[CH]C + [CH2]CCO; 77.9
- C-C: C#C[CH]CCCO + [CH3] (methyl radical); 77.5

**CC(F)CBr**

- C-F: C[CH]CBr + [F] (fluorine atom); 110.4
- C-H: [CH2]C(F)CBr + [H] (hydrogen atom); 103.6
- C-H: CC(F)[CH]Br + [H] (hydrogen atom); 99.8
- C-H: C[C](F)CBr + [H] (hydrogen atom); 94.3
- C-C: C[CH]F + [CH2]Br; 90.4
- C-C: [CH3] (methyl radical) + F[CH]CBr; 89.8
- C-Br: [CH2]C(C)F + [Br] (bromine atom); 71.2

**COCCN=C(C)OC**

- C-H: [CH2]OC(C)=NCCOC + [H] (hydrogen atom); 98.8
- C-O: C[C]=NCCOC + C[O] (methoxy radical); 97.1
- C-H: CO[CH]CN=C(C)OC + [H] (hydrogen atom); 96.7
- C-H: [CH2]OCCN=C(C)OC + [H] (hydrogen atom); 96.3
- C-H: [CH2]C(=NCCOC)OC + [H] (hydrogen atom); 96.1
- C-C: CO[C]=NCCOC + [CH3] (methyl radical); 95.9
- C-H: COC[CH]N=C(C)OC + [H] (hydrogen atom); 89.6
- C-O: C[O] (methoxy radical) + [CH2]CN=C(C)OC; 87.2
- C-O: [CH3] (methyl radical) + COC(C)=NCC[O]; 83.8
- C-N: [CH2]COC + COC(C)=[N]; 81.4
- C-C: [CH2]OC + [CH2]N=C(C)OC; 76.6
- C-O: COCCN=C(C)[O] + [CH3] (methyl radical); 72.4

**C#CCNC(=O)OCN**

- C-H: [C]#CCNC(=O)OCN + [H] (hydrogen atom); 133.2
- C-C: [C]#C + [CH2]NC(=O)OCN; 114.3
- N-H: C#CC[N]C(=O)OCN + [H] (hydrogen atom); 108.3
- N-H: C#CCNC(=O)OC[NH] + [H] (hydrogen atom); 103.7
- C-N: C#CC[NH] + NCO[C]=O; 99.9
- C-O: C#CCN[C]=O + NC[O]; 98.6
- C-H: C#CCNC(=O)O[CH]N + [H] (hydrogen atom); 97.2
- C-N: C#CCNC(=O)O[CH2] + [NH2] (amino radical); 90.6
- C-O: C#CCNC([O])=O + [CH2]N; 87.8
- C-H: C#C[CH]NC(=O)OCN + [H] (hydrogen atom); 82.0
- C-N: C#C[CH2] + [NH]C(=O)OCN; 80.9

**NC(=O)c1ccccn1 (2-carbamoylpyridine)**

- N-H: [NH]C(=O)c1ccccn1 + [H] (hydrogen atom); 116.3
- C-H: NC(=O)c1[c]cccn1 + [H] (hydrogen atom); 115.6
- C-H: NC(=O)c1cc[c]cn1 + [H] (hydrogen atom); 113.8
- C-H: NC(=O)c1c[c]ccn1 + [H] (hydrogen atom); 112.3
- C-H: NC(=O)c1ccc[c]n1 + [H] (hydrogen atom); 108.2
- C-N: [NH2] (amino radical) + O=[C]c1ccccn1; 105.0
- C-C: N[C]=O + [c]1ccccn1; 100.0

**CC(=O)NC=CB(O)O**

- B-O: CC(=O)NC=C[B]O + [OH] (hydroxyl radical); 149.9
- C-B: [CH]=CNC(C)=O + O[B]O; 122.5
- O-H: CC(=O)NC=CB([O])O + [H] (hydrogen atom); 117.4
- C-N: CC([NH])=O + [CH]=CB(O)O; 113.2
- C-H: CC(=O)NC=[C]B(O)O + [H] (hydrogen atom); 110.7
- C-H: CC(=O)N[C]=CB(O)O + [H] (hydrogen atom); 110.2
- C-H: [CH2]C(=O)NC=CB(O)O + [H] (hydrogen atom); 101.1
- N-H: CC(=O)[N]C=CB(O)O + [H] (hydrogen atom); 99.8
- C-C: [CH3] (methyl radical) + O=[C]NC=CB(O)O; 89.7
- C-N: C[C]=O (acetyl radical) + [NH]C=CB(O)O; 86.7

**O=CCCl**

- C-H: O=[C]CCl + [H] (hydrogen atom); 89.3
- C-H: O=C[CH]Cl + [H] (hydrogen atom); 88.5
- C-C: [CH]=O (formyl radical) + [CH2]Cl; 79.3
- C-Cl: [CH2]C=O + [Cl] (chlorine atom); 74.6